Proton affinities, calculated (gas phase, 298.15 K, machine-learned potential, ±0.02 eV)

CC(C)C1C(=O)OCC1CC(=O)O:

ion formed	atom	proton affinity (eV)
CC(C)C1C(=[OH+])OCC1CC(=O)O	O	8.996
CC(C)C1C(=O)[OH+]CC1CC(=O)O	O	8.476
CC(C)C1C(=O)OCC1CC(O)=[OH+]	O	8.474

O=CC1CC(S)CO1:

ion formed	atom	proton affinity (eV)
O=CC1CC(S)C[OH+]1	O	8.550
O=CC1CC([SH2+])CO1	S	8.503
[OH+]=CC1CC(S)CO1	O	8.454